Geometry and vibrations (calculated, isolated molecules, Å, at the energy minimum)

O=C[C@@H]1C[C@@H](C(F)(F)F)C[C@H]1S(=O)(=O)c1nccnn1, C10H10F3N3O3S:

30
C10H10F3N3O3S
C 1.6389 1.0476 -0.5337
C -0.3658 -2.5134 0.3540
C -1.8218 1.0348 -0.8605
H 2.2974 0.9332 0.3292
H 0.5199 2.6659 -1.4300
C 0.4589 0.0561 -0.4506
H -2.7883 1.3655 -0.4425
O 2.1286 -1.9124 -0.0883
O 1.0093 -0.9474 1.9082
C -1.0994 -4.5773 0.7198
H -0.9562 -5.5812 1.0964
N -1.4797 -2.0843 -0.2103
H 0.2737 2.1212 1.5651
F 1.2470 4.7032 -0.0395
F 2.4760 3.3391 1.0868
H -1.1616 0.3152 1.0236
H 0.1961 -0.3323 -1.4335
F 2.8659 3.6575 -1.0075
H 2.2285 0.9039 -1.4332
H -3.1314 -4.8648 0.0032
C 1.8899 3.5298 -0.1011
H -0.9070 2.9816 0.5692
C -2.3013 -4.1836 0.1194
C -0.7293 0.8180 0.1604
C 0.9506 2.4108 -0.4600
O -1.6705 0.9302 -2.0522
N -0.1001 -3.7254 0.8464
N -2.4901 -2.9538 -0.3327
C -0.1573 2.1914 0.5667
S 0.9792 -1.3292 0.5274

Frequencies (harmonic, cm-1): 18, 34, 42, 54, 67, 99, 112, 113, 132, 173, 185, 222, 242, 255, 268, 308, 319, 359, 371, 407, 430, 478, 520, 541, 575, 578, 606, 630, 640, 671, 714, 791, 810, 823, 864, 888, 893, 912, 950, 980, 988, 1000, 1005, 1012, 1064, 1068, 1102, 1106, 1133, 1163, 1166, 1174, 1192, 1211, 1237, 1244, 1259, 1267, 1296, 1307, 1320, 1349, 1361, 1376, 1380, 1394, 1415, 1427, 1440, 1494, 1512, 1573, 1586, 1779, 2945, 3062, 3065, 3077, 3102, 3105, 3121, 3151, 3190, 3213
Zero-point energy: 553 kJ/mol
Entropy at 298.15 K (vibrations below 60 cm^-1 counted as 60): 576.9 J/(mol K)
Rotational constants (GHz): 0.721, 0.180, 0.158

O=C[C@@H]1C[C@@H](C(F)(F)F)SCSC[C@@H]1CO, C9H13F3O2S2:

29
C9H13F3O2S2
H 2.2163 -0.6058 1.2398
C -1.3761 -0.1417 0.1421
S -0.0338 1.4539 1.9877
C -1.0222 -2.5598 0.3026
H 1.3131 -2.2403 -0.4371
H -1.9540 -2.6240 0.8931
C 1.5887 2.0502 1.4279
F -2.9579 2.0636 1.2872
H 1.6808 -0.9565 -2.4483
S 2.2444 1.3718 -0.1025
C 0.9670 -1.2009 -0.4398
H -2.2323 -0.3489 0.7895
H 0.4446 0.2087 -2.0038
C 2.1476 -0.4233 0.1670
C 0.7387 -0.8351 -1.9018
H 1.5632 3.1265 1.2654
H 2.2578 1.8372 2.2598
H -0.0410 -1.1463 1.4545
H 3.0666 -0.7995 -0.2829
O -0.6386 -3.5193 -0.3231
H -0.1849 1.5893 -0.3601
C -0.8975 1.2873 0.4086
H -0.1800 -2.5131 -2.2395
F -1.6336 3.5308 0.4245
H -1.7270 -0.2049 -0.8883
C -2.0495 2.2666 0.3265
C -0.3197 -1.2225 0.3954
F -2.6848 2.1494 -0.8475
O -0.2961 -1.5936 -2.4968

Frequencies (harmonic, cm-1): 50, 59, 72, 81, 100, 142, 147, 166, 174, 203, 209, 238, 254, 276, 299, 319, 347, 370, 380, 450, 490, 541, 548, 564, 586, 648, 671, 680, 720, 736, 775, 780, 830, 890, 896, 903, 974, 998, 1028, 1057, 1079, 1099, 1132, 1137, 1157, 1172, 1179, 1211, 1224, 1235, 1257, 1277, 1291, 1298, 1318, 1336, 1352, 1362, 1392, 1400, 1419, 1433, 1442, 1453, 1456, 1501, 1529, 1772, 2932, 2999, 3002, 3016, 3037, 3052, 3062, 3069, 3097, 3103, 3105, 3123, 3800
Zero-point energy: 580 kJ/mol
Entropy at 298.15 K (vibrations below 60 cm^-1 counted as 60): 540.8 J/(mol K)
Rotational constants (GHz): 0.534, 0.352, 0.276

O=C[C@@H]1C[C@@H](C(F)(F)F)SCSC[C@H]1CO, C9H13F3O2S2:

29
C9H13F3O2S2
H -4.2030 0.2920 -0.4971
H 1.9348 3.2159 0.7043
H -1.9659 -0.7813 0.2311
F 2.2661 -2.4933 1.8469
S 2.4260 1.0150 0.0776
O -1.6265 -2.1161 -2.0957
H 1.4491 -1.7914 -0.8277
S -0.2629 2.5725 0.2667
C -0.2349 -0.4747 -0.9871
H 0.2518 -2.0264 0.4295
H 0.2972 0.3489 -1.4754
C -1.4611 0.0632 -0.2510
C 1.4066 2.2783 0.8728
C 0.7825 -1.2613 -0.1407
H -2.0200 1.6027 -1.6495
H 1.1249 -0.1394 1.6943
H -2.6596 0.0090 -2.0613
H -0.6510 0.6868 1.7000
F 3.4619 -0.7747 2.3338
H 0.1921 -1.6582 -2.8098
C -2.4521 0.6892 -1.2390
C -0.6016 -1.4802 -2.0608
C 2.7793 -1.3581 1.3502
F 3.6510 -1.7033 0.3971
H 1.3908 2.0913 1.9458
C 1.6752 -0.4622 0.8140
O -3.6600 1.0753 -0.5986
C -1.1667 1.1020 0.8373
H -2.1241 1.4788 1.1922

Frequencies (harmonic, cm-1): 42, 58, 70, 74, 88, 126, 150, 170, 181, 200, 220, 248, 255, 277, 290, 303, 329, 360, 375, 436, 462, 492, 531, 547, 584, 648, 678, 694, 727, 739, 773, 801, 846, 889, 895, 918, 928, 976, 1019, 1042, 1079, 1090, 1121, 1134, 1145, 1165, 1180, 1211, 1214, 1231, 1242, 1268, 1271, 1297, 1312, 1340, 1345, 1356, 1391, 1408, 1410, 1424, 1426, 1439, 1476, 1488, 1520, 1776, 2921, 3019, 3024, 3033, 3056, 3063, 3079, 3082, 3115, 3124, 3126, 3134, 3850
Zero-point energy: 579 kJ/mol
Entropy at 298.15 K (vibrations below 60 cm^-1 counted as 60): 545.8 J/(mol K)
Rotational constants (GHz): 0.611, 0.297, 0.231

O=C[C@@H]1C[C@H](C(F)(F)F)SCSC[C@H]1CO, C9H13F3O2S2:

29
C9H13F3O2S2
C -0.6837 -1.1081 -1.6718
O -1.4100 -2.5086 1.4174
H 2.1085 0.8264 0.0701
S -1.2190 0.5577 -2.1593
O -1.2785 1.7515 2.4332
H 0.3194 -2.2090 -0.1428
C 0.2462 1.5864 -1.8878
F 0.3305 -3.0689 -2.4876
C 0.5923 0.3718 1.5865
C 0.1850 -1.1633 -0.4177
C -1.2879 -1.3208 1.6079
H -1.1300 2.2979 1.6539
F -0.7828 -1.8963 -3.9034
C -0.0023 -1.8177 -2.8280
H 0.6547 1.8128 3.1854
H 1.3179 -0.3286 2.0169
S 0.4449 2.4839 -0.3206
H -1.6190 -1.6446 -1.4996
C 1.4012 1.3432 0.7163
H -1.1371 0.3390 0.3738
H 1.1551 1.0311 -2.1072
H -0.3147 0.3964 3.5534
H 1.1682 -0.7679 -0.6622
H 1.9923 1.9917 1.3644
H -1.8401 -0.8247 2.4206
C -0.4346 -0.4113 0.7537
C -0.0652 1.1034 2.7638
F 1.1307 -1.1983 -3.1963
H 0.1578 2.3748 -2.6330

Frequencies (harmonic, cm-1): 42, 55, 62, 71, 119, 130, 149, 156, 193, 207, 234, 242, 261, 316, 345, 352, 370, 380, 427, 447, 484, 495, 541, 581, 610, 627, 669, 686, 709, 746, 770, 789, 827, 866, 896, 900, 932, 989, 1011, 1050, 1088, 1100, 1132, 1147, 1161, 1179, 1195, 1202, 1210, 1227, 1242, 1279, 1282, 1288, 1307, 1336, 1340, 1364, 1378, 1398, 1406, 1420, 1430, 1443, 1468, 1499, 1532, 1765, 2982, 3004, 3011, 3023, 3058, 3074, 3077, 3082, 3096, 3108, 3131, 3142, 3766
Zero-point energy: 581 kJ/mol
Entropy at 298.15 K (vibrations below 60 cm^-1 counted as 60): 537.5 J/(mol K)
Rotational constants (GHz): 0.630, 0.321, 0.254

O=C[C@@H]1C[C@@H](C(F)F)C[C@@H]2CC[C@@]21[N+](=O)[O-], C10H13F2NO3:

29
C10H13F2NO3
H 0.9819 -1.4457 0.5048
H -1.6487 0.0174 0.9905
H 1.0582 1.1436 -1.9596
H -1.4076 -0.3510 -2.8179
O 0.2729 -2.1972 -2.7767
N 0.8283 -1.4136 -2.0216
H -0.7027 -0.7413 2.2282
C -0.6245 -0.2256 1.2708
O -1.8376 -2.6788 0.8624
C -0.8401 -2.4910 0.2088
F 1.9513 -0.0848 2.5282
H -0.4677 1.8921 1.6080
H 1.2735 2.4496 0.1402
H -2.2613 -0.5903 -1.2865
O 2.0375 -1.2918 -1.8947
C 0.2119 1.0605 1.4131
C -1.3817 -0.1493 -1.7508
C -1.0606 1.3289 -1.4161
C 1.0846 0.9632 2.6407
H 0.5188 0.8207 3.5612
H -1.1956 2.0380 -2.2275
H 2.0294 0.8748 0.2546
C 1.0654 1.3811 0.1754
F 1.8394 2.0841 2.7808
C -0.0536 -1.1977 0.2479
C 0.4079 0.9320 -1.1120
C -0.0287 -0.5498 -1.1431
H -1.5935 1.6932 -0.5409
H -0.4567 -3.2714 -0.4684

Frequencies (harmonic, cm-1): 40, 48, 60, 82, 99, 148, 175, 192, 214, 230, 245, 274, 312, 330, 386, 418, 477, 514, 535, 577, 615, 676, 709, 727, 744, 783, 799, 834, 868, 889, 911, 945, 968, 974, 1002, 1048, 1063, 1071, 1086, 1132, 1137, 1158, 1167, 1180, 1190, 1232, 1251, 1253, 1266, 1282, 1303, 1317, 1332, 1342, 1347, 1368, 1393, 1400, 1403, 1421, 1426, 1434, 1487, 1494, 1499, 1515, 1595, 1771, 2966, 3035, 3055, 3057, 3068, 3084, 3088, 3091, 3093, 3106, 3108, 3138, 3153
Zero-point energy: 605 kJ/mol
Entropy at 298.15 K (vibrations below 60 cm^-1 counted as 60): 505.4 J/(mol K)
Rotational constants (GHz): 0.788, 0.400, 0.364